Computed geometry (isolated molecules, Å, at the energy minimum)

38
C13H23NO
C 0.464 -2.470 -2.525
C -0.507 -0.189 1.001
C -0.261 -0.219 -1.584
H 2.046 -2.586 -1.261
O 2.181 1.069 2.112
H -1.320 -0.499 -1.614
C 0.302 -0.663 -0.225
H -0.556 -2.865 -2.535
H -0.149 0.059 3.987
H -0.046 -0.711 -3.672
H -0.614 -2.616 -0.095
H 1.473 -0.605 -2.795
H 1.323 -0.271 -0.130
C 1.025 1.048 2.477
H 1.525 0.453 4.474
H -2.290 -1.333 0.486
H -2.446 0.389 0.164
C -0.621 2.274 -0.823
H 1.277 2.117 0.162
C 0.657 0.791 3.917
H -0.988 1.595 2.082
C 0.396 -2.197 -0.149
H 0.919 1.494 -2.060
H -0.229 -0.880 1.807
C 0.440 -0.964 -2.725
H 1.005 -2.960 -3.335
C -2.022 -0.340 0.849
N 1.068 -2.856 -1.257
H 0.904 -2.474 0.777
H -0.658 1.474 -2.816
H -0.551 3.268 -1.269
H -2.503 -0.202 1.818
C -0.132 1.231 1.505
H 0.188 3.248 0.920
C 0.233 2.266 0.443
H 0.284 1.720 4.351
H -1.677 2.127 -0.589
C -0.139 1.279 -1.873

Structure: CC(=O)[C@H]1CCC[C@H]2CCNC[C@@H]2[C@@H]1C